# Calculated electron affinities of radicals (isolated molecules, 298.15 K, machine-learned potential, ±0.5 kcal/mol)

radical: anion | electron affinity (kcal/mol)
CCCOC(=O)[CH]N=[N+]=[N-]: CCCOC(=O)[CH-]N=[N+]=[N-] | 39.2